# Isomers of C10H6N2O (calculated, gas phase, 298.15 K, machine-learned potential, ±0.6 kcal/mol)

isomer: ΔH relative to the lowest isomer listed (kcal/mol)
N#Cc1ccc(-c2cnco2)cc1: 21.4
N#Cc1ccc(-c2ccno2)cc1: 44.5
N#Cc1ccc2ccc(O)cc2n1: 10.8
N#Cc1ccc2ccc(O)nc2c1: 0.0
N#Cc1ccc(-c2ccon2)cc1: 45.4
C#Cc1cc(-c2ccncc2)on1: 85.1